Computed conformers (gas phase, atoms numbered as in the SMILES, hydrogens last, from a machine-learned potential, ±0.004 eV):

**CC(C)[C@H](Cl)NC(=O)c1ccccc1**

| conformer | shape | relative energy (eV) |
| --- | --- | --- |
| 1 | C1-C2-C4-Cl5 -167°; C2-C4-N6-C7 -144°; C4-N6-C7-O8 9°; N6-C7-C9-C10 163° | 0.000 |
| 2 | C1-C2-C4-Cl5 -168°; C2-C4-N6-C7 -137°; C4-N6-C7-O8 11°; N6-C7-C9-C10 27° | 0.008 |
| 3 | C1-C2-C4-Cl5 -169°; C2-C4-N6-C7 -143°; C4-N6-C7-O8 9°; N6-C7-C9-C10 -171° | 0.017 |
| 4 | C1-C2-C4-Cl5 64°; C2-C4-N6-C7 -142°; C4-N6-C7-O8 11°; N6-C7-C9-C10 -153° | 0.019 |
| 5 | C1-C2-C4-Cl5 -65°; C2-C4-N6-C7 -89°; C4-N6-C7-O8 4°; N6-C7-C9-C10 -16° | 0.057 |

**C#CC1CCN(C(=O)O)CC1**

| conformer | shape | relative energy (eV) |
| --- | --- | --- |
| 1 | C5-N6-C7-O8 -8°; N6-C7-O9-H18 178° | 0.000 |
| 2 | C5-N6-C7-O8 -4°; N6-C7-O9-H18 179° | 0.207 |
| 3 | C5-N6-C7-O8 6°; N6-C7-O9-H18 -179° | 0.210 |
| 4 | C5-N6-C7-O8 -148°; N6-C7-O9-H18 12° | 0.328 |

**C=CCO/C=C/COC**

| conformer | shape | relative energy (eV) |
| --- | --- | --- |
| 1 | C1-C2-C3-O4 -126°; C2-C3-O4-C5 -179°; C3-O4-C5-C6 0°; C5-C6-C7-O8 117°; C6-C7-O8-C9 -70° | 0.000 |
| 2 | C1-C2-C3-O4 1°; C2-C3-O4-C5 -179°; C3-O4-C5-C6 1°; C5-C6-C7-O8 116°; C6-C7-O8-C9 177° | 0.012 |
| 3 | C1-C2-C3-O4 -5°; C2-C3-O4-C5 -80°; C3-O4-C5-C6 3°; C5-C6-C7-O8 -119°; C6-C7-O8-C9 68° | 0.018 |
| 4 | C1-C2-C3-O4 133°; C2-C3-O4-C5 -75°; C3-O4-C5-C6 -4°; C5-C6-C7-O8 -119°; C6-C7-O8-C9 68° | 0.023 |
| 5 | C1-C2-C3-O4 -3°; C2-C3-O4-C5 -83°; C3-O4-C5-C6 7°; C5-C6-C7-O8 116°; C6-C7-O8-C9 -71° | 0.030 |

**COC(=O)C=C=CCCC#N**

| conformer | shape | relative energy (eV) |
| --- | --- | --- |
| 1 | C1-O2-C3-O4 -7°; O2-C3-C5-C6 -14°; C6-C7-C8-C9 2°; C7-C8-C9-C10 66° | 0.000 |
| 2 | C1-O2-C3-O4 1°; O2-C3-C5-C6 6°; C6-C7-C8-C9 -5°; C7-C8-C9-C10 -66° | 0.019 |
| 3 | C1-O2-C3-O4 2°; O2-C3-C5-C6 -3°; C6-C7-C8-C9 -116°; C7-C8-C9-C10 64° | 0.020 |
| 4 | C1-O2-C3-O4 0°; O2-C3-C5-C6 2°; C6-C7-C8-C9 -119°; C7-C8-C9-C10 -60° | 0.031 |
| 5 | C1-O2-C3-O4 0°; O2-C3-C5-C6 179°; C6-C7-C8-C9 -107°; C7-C8-C9-C10 63° | 0.046 |

**C#CCCc1cccc(C(N)=O)c1**

| conformer | shape | relative energy (eV) |
| --- | --- | --- |
| 1 | C2-C3-C4-C5 -65°; C3-C4-C5-C6 -90°; C8-C9-C10-N11 159°; C9-C10-N11-H22 -171° | 0.000 |
| 2 | C2-C3-C4-C5 65°; C3-C4-C5-C6 -95°; C8-C9-C10-N11 18°; C9-C10-N11-H22 171° | 0.010 |
| 3 | C2-C3-C4-C5 -179°; C3-C4-C5-C6 91°; C8-C9-C10-N11 21°; C9-C10-N11-H22 172° | 0.014 |
| 4 | C2-C3-C4-C5 179°; C3-C4-C5-C6 -91°; C8-C9-C10-N11 20°; C9-C10-N11-H22 172° | 0.015 |
| 5 | C2-C3-C4-C5 -180°; C3-C4-C5-C6 -87°; C8-C9-C10-N11 -160°; C9-C10-N11-H22 22° | 0.020 |

**C#CCC[C@](N)(C#N)c1ccncc1**

| conformer | shape | relative energy (eV) |
| --- | --- | --- |
| 1 | C2-C3-C4-C5 -180°; C3-C4-C5-N6 180°; C4-C5-N6-H20 -60°; C4-C5-C9-C10 -72° | 0.000 |
| 2 | C2-C3-C4-C5 -68°; C3-C4-C5-N6 73°; C4-C5-N6-H20 -174°; C4-C5-C9-C10 92° | 0.008 |
| 3 | C2-C3-C4-C5 177°; C3-C4-C5-N6 60°; C4-C5-N6-H20 176°; C4-C5-C9-C10 95° | 0.030 |
| 4 | C2-C3-C4-C5 77°; C3-C4-C5-N6 178°; C4-C5-N6-H20 179°; C4-C5-C9-C10 -70° | 0.038 |
| 5 | C2-C3-C4-C5 -64°; C3-C4-C5-N6 -167°; C4-C5-N6-H20 -176°; C4-C5-C9-C10 -77° | 0.061 |